# Electron affinities of radicals (computed, isolated molecules, 298.15 K, ±3 kJ/mol)

| radical | anion | electron affinity (kJ/mol) |
| --- | --- | --- |
| C[C](Oc1cc(C#N)nc(C=O)n1)S(N)(=O)=O | C[C-](Oc1cc(C#N)nc(C=O)n1)S(N)(=O)=O | 221.3 |
| CC(Oc1cc(C#N)nc(C=O)n1)S([NH])(=O)=O | CC(Oc1cc(C#N)nc(C=O)n1)S([NH-])(=O)=O | 384.0 |